Reaction enthalpies from bond strengths, calculated (isolated molecules, 298.15 K, bond dissociation enthalpies in kcal/mol, ±0.6 kcal/mol)

CC(C)(C)CCCCCC=O + ammonia, N → CC(C)(C)CCCCCN + formaldehyde, C=O
Broken: C-C in CC(C)(C)CCCCCC=O 83.8, N-H in ammonia, N 107.2
Formed: C-N in CC(C)(C)CCCCCN 85.1, C-H in formaldehyde, C=O 88.1
ΔH = 191.0 - 173.2 = 17.8 kcal/mol

COc1ccc2ccc([N+](=O)[O-])cc2n1 + hydrogen, [H][H] → methanol, CO + O=[N+]([O-])c1ccc2cccnc2c1
Broken: O-C in COc1ccc2ccc([N+](=O)[O-])cc2n1 106.2, H-H in hydrogen, [H][H] 104.1
Formed: O-H in methanol, CO 104.7, C-H in O=[N+]([O-])c1ccc2cccnc2c1 106.7
ΔH = 210.3 - 211.4 = -1.1 kcal/mol